Electron affinities of radicals (calculated, isolated molecules, 298.15 K, from a machine-learned potential, ±2 kJ/mol)

radical: anion | electron affinity (kJ/mol)
- [CH2]S(=O)(=O)c1cnccc1C(C)(C)C: [CH2-]S(=O)(=O)c1cnccc1C(C)(C)C | 252
- [O]C1(CCO)CCO1: [O-]C1(CCO)CCO1 | 293
- O=C([CH]S)NCC(F)(F)F: O=C([CH-]S)NCC(F)(F)F | 191
- O=C(C[S])NCC(F)(F)F: O=C(C[S-])NCC(F)(F)F | 276
- O=C(CS)[N]CC(F)(F)F: O=C(CS)[N-]CC(F)(F)F | 347